**Conformers (computed, gas phase, atoms numbered as in the SMILES, hydrogens last, ±0.4 kJ/mol)**

O=CC[C@@H](CC1CC1)C1CC1

conformer: shape, energy above the lowest (kJ/mol)
1: O1-C2-C3-C4 7°; C2-C3-C4-C5 72°; C3-C4-C5-C6 -171°; C4-C5-C6-C7 80°; C3-C4-C9-C10 78°, 0.00
2: O1-C2-C3-C4 125°; C2-C3-C4-C5 175°; C3-C4-C5-C6 -64°; C4-C5-C6-C7 -148°; C3-C4-C9-C10 86°, 3.22
3: O1-C2-C3-C4 -123°; C2-C3-C4-C5 68°; C3-C4-C5-C6 -172°; C4-C5-C6-C7 152°; C3-C4-C9-C10 77°, 3.28
4: O1-C2-C3-C4 126°; C2-C3-C4-C5 172°; C3-C4-C5-C6 -176°; C4-C5-C6-C7 79°; C3-C4-C9-C10 152°, 3.77
5: O1-C2-C3-C4 -14°; C2-C3-C4-C5 155°; C3-C4-C5-C6 62°; C4-C5-C6-C7 88°; C3-C4-C9-C10 157°, 5.22

O=C(N[C@@H]1CCSC[C@@]2(C(=O)O)CNCN[C@@H]2C1)C1CCCC1

1: O1-C2-N3-C4 6°; C2-N3-C4-C5 -156°; C8-C9-C10-O11 27°; C9-C10-O12-H32 -5°; O1-C2-C19-C20 54°; C8 on C9 equatorial; C10 on C9 axial; C18 on C17 equatorial; hydrogen bond O12-H···N16 1.77 Å, 0.00
2: O1-C2-N3-C4 3°; C2-N3-C4-C5 -168°; C8-C9-C10-O11 54°; C9-C10-O12-H32 180°; O1-C2-C19-C20 53°; C8 on C9 equatorial; C10 on C9 axial; C18 on C17 equatorial, 6.70
3: O1-C2-N3-C4 6°; C2-N3-C4-C5 -158°; C8-C9-C10-O11 -50°; C9-C10-O12-H32 -179°; O1-C2-C19-C20 45°; C8 on C9 equatorial; C10 on C9 axial; C18 on C17 equatorial, 7.42
4: O1-C2-N3-C4 4°; C2-N3-C4-C5 -157°; C8-C9-C10-O11 114°; C9-C10-O12-H32 179°; O1-C2-C19-C20 57°; C8 on C9 equatorial; C10 on C9 axial; C18 on C17 equatorial; hydrogen bond N14-H···O11 2.30 Å, 7.43
5: O1-C2-N3-C4 4°; C2-N3-C4-C5 -160°; C8-C9-C10-O11 -117°; C9-C10-O12-H32 -178°; O1-C2-C19-C20 131°; C8 on C9 equatorial; C10 on C9 axial; C18 on C17 equatorial, 9.88

O=C(N[C@@H]1CCSC[C@@]2(C(=O)O)CNCN[C@H]2C1)C1CCCC1

1: O1-C2-N3-C4 -2°; C2-N3-C4-C5 -71°; C8-C9-C10-O11 -154°; C9-C10-O12-H32 177°; O1-C2-C19-C20 -38°, 0.00
2: O1-C2-N3-C4 2°; C2-N3-C4-C5 -126°; C8-C9-C10-O11 107°; C9-C10-O12-H32 177°; O1-C2-C19-C20 41°; hydrogen bond N16-H···O1 2.04 Å, 4.14
3: O1-C2-N3-C4 0°; C2-N3-C4-C5 65°; C8-C9-C10-O11 -10°; C9-C10-O12-H32 -180°; O1-C2-C19-C20 50°, 5.20
4: O1-C2-N3-C4 0°; C2-N3-C4-C5 -146°; C8-C9-C10-O11 -120°; C9-C10-O12-H32 180°; O1-C2-C19-C20 -35°; C8 on C9 axial; C10 on C9 equatorial; C18 on C17 equatorial, 11.25
5: O1-C2-N3-C4 0°; C2-N3-C4-C5 -77°; C8-C9-C10-O11 -117°; C9-C10-O12-H32 -180°; O1-C2-C19-C20 142°; C8 on C9 axial; C10 on C9 equatorial; C18 on C17 equatorial, 15.38

C#CN1CC[C@@](S)(S(=O)(=O)c2cccc(N(N)C=O)c2)C[C@@H]1CC

1: C5-C6-S7-H30 179°; C5-C6-S8-O9 -171°; C6-S8-C11-C12 91°; C14-C15-N16-N17 155°; C15-N16-N17-H34 -102°, 0.00
2: C5-C6-S7-H30 -175°; C5-C6-S8-O9 -40°; C6-S8-C11-C12 94°; C14-C15-N16-N17 22°; C15-N16-N17-H34 -143°, 7.19
3: C5-C6-S7-H30 61°; C5-C6-S8-O9 63°; C6-S8-C11-C12 88°; C14-C15-N16-N17 -26°; C15-N16-N17-H34 -105°, 9.91
4: C5-C6-S7-H30 60°; C5-C6-S8-O9 64°; C6-S8-C11-C12 90°; C14-C15-N16-N17 -152°; C15-N16-N17-H34 -135°, 11.30
5: C5-C6-S7-H30 64°; C5-C6-S8-O9 67°; C6-S8-C11-C12 -94°; C14-C15-N16-N17 -11°; C15-N16-N17-H34 63°, 19.99